Calculated electron affinities of radicals (gas phase, 298.15 K, from a machine-learned potential, ±3 kJ/mol)

| radical | anion | electron affinity (kJ/mol) |
| --- | --- | --- |
| [CH2]S(=O)(=O)c1cccc(-c2ccc(OC)cc2)c1 | [CH2-]S(=O)(=O)c1cccc(-c2ccc(OC)cc2)c1 | 231 |